Calculated enthalpies of homolysis (isolated molecules, 298.15 K, some bonds left out, ±0.5 kcal/mol)

CC(C)c1nsc(OCCC(F)(F)F)c1OC(CBr)NN:

| bond | radicals formed | enthalpy of homolysis (kcal/mol) |
| --- | --- | --- |
| C-O | CC(C)c1nsc([O])c1OC(CBr)NN + [CH2]CC(F)(F)F | 51.1 |
| C-N | CC(C)c1nsc(OCCC(F)(F)F)c1O[CH]CBr + [NH]N | 66.5 |
| N-N | CC(C)c1nsc(OCCC(F)(F)F)c1OC([NH])CBr + amino radical ([NH2]) | 67.5 |
| C-Br | [CH2]C(NN)Oc1c(C(C)C)nsc1OCCC(F)(F)F + bromine atom ([Br]) | 71.3 |
| C-C | methyl radical ([CH3]) + C[CH]c1nsc(OCCC(F)(F)F)c1OC(CBr)NN | 77.6 |
| N-H | CC(C)c1nsc(OCCC(F)(F)F)c1OC(CBr)[N]N + hydrogen atom ([H]) | 81.1 |
| N-H | CC(C)c1nsc(OCCC(F)(F)F)c1OC(CBr)N[NH] + hydrogen atom ([H]) | 83.9 |
| C-C | CC(C)c1nsc(OCCC(F)(F)F)c1O[CH]NN + [CH2]Br | 87.6 |
| C-H | C[C](C)c1nsc(OCCC(F)(F)F)c1OC(CBr)NN + hydrogen atom ([H]) | 88.1 |
| C-C | [CH2]Oc1snc(C(C)C)c1OC(CBr)NN + [CH2]C(F)(F)F | 91.0 |
| C-H | CC(C)c1nsc(O[CH]CC(F)(F)F)c1OC(CBr)NN + hydrogen atom ([H]) | 97.8 |
| C-O | CC(C)c1ns[c]c1OC(CBr)NN + [O]CCC(F)(F)F | 99.4 |
| C-H | CC(C)c1nsc(OCCC(F)(F)F)c1OC([CH]Br)NN + hydrogen atom ([H]) | 99.6 |
| C-O | CC(C)c1[c]c(OCCC(F)(F)F)sn1 + NNC([O])CBr | 101.2 |
| C-H | [CH2]C(C)c1nsc(OCCC(F)(F)F)c1OC(CBr)NN + hydrogen atom ([H]) | 102.7 |
| C-H | CC(C)c1nsc(OC[CH]C(F)(F)F)c1OC(CBr)NN + hydrogen atom ([H]) | 103.3 |
| C-C | isopropyl radical (C[CH]C) + NNC(CBr)Oc1[c]nsc1OCCC(F)(F)F | 104.1 |
| C-F | CC(C)c1nsc(OCC[C](F)F)c1OC(CBr)NN + fluorine atom ([F]) | 127.2 |

CC(C)c1nsnc1F:

| bond | radicals formed | enthalpy of homolysis (kcal/mol) |
| --- | --- | --- |
| C-C | methyl radical ([CH3]) + C[CH]c1nsnc1F | 78.6 |
| C-H | [CH2]C(C)c1nsnc1F + hydrogen atom ([H]) | 102.4 |
| C-C | isopropyl radical (C[CH]C) + Fc1[c]nsn1 | 105.7 |
| C-F | CC(C)c1[c]nsn1 + fluorine atom ([F]) | 125.2 |

CC(C)c1nsnc1S(N)(=O)=O:

| bond | radicals formed | enthalpy of homolysis (kcal/mol) |
| --- | --- | --- |
| C-C | methyl radical ([CH3]) + C[CH]c1nsnc1S(N)(=O)=O | 78.0 |
| N-S | CC(C)c1nsnc1[S](=O)=O + amino radical ([NH2]) | 80.7 |
| C-S | CC(C)c1[c]nsn1 + N[S](=O)=O | 82.1 |
| C-H | C[C](C)c1nsnc1S(N)(=O)=O + hydrogen atom ([H]) | 88.7 |
| C-H | [CH2]C(C)c1nsnc1S(N)(=O)=O + hydrogen atom ([H]) | 102.6 |
| C-C | isopropyl radical (C[CH]C) + NS(=O)(=O)c1[c]nsn1 | 108.0 |
| N-H | CC(C)c1nsnc1S([NH])(=O)=O + hydrogen atom ([H]) | 108.9 |

CC(C)c1occ(C(C)(C)C)c1[Si](C)(C)CC(F)(F)F:

| bond | radicals formed | enthalpy of homolysis (kcal/mol) |
| --- | --- | --- |
| C-C | C[C](C)c1coc(C(C)C)c1[Si](C)(C)CC(F)(F)F + methyl radical ([CH3]) | 76.8 |
| C-H | C[C](C)c1occ(C(C)(C)C)c1[Si](C)(C)CC(F)(F)F + hydrogen atom ([H]) | 88.8 |
| C-Si | CC(C)c1occ(C(C)(C)C)c1[Si](C)CC(F)(F)F + methyl radical ([CH3]) | 88.8 |
| C-Si | CC(C)c1occ(C(C)(C)C)c1[Si](C)C + [CH2]C(F)(F)F | 90.8 |
| C-C | [CH2][Si](C)(C)c1c(C(C)(C)C)coc1C(C)C + F[C](F)F | 99.1 |
| C-H | [CH2]C(C)(C)c1coc(C(C)C)c1[Si](C)(C)CC(F)(F)F + hydrogen atom ([H]) | 100.1 |
| C-H | [CH2][Si](C)(CC(F)(F)F)c1c(C(C)(C)C)coc1C(C)C + hydrogen atom ([H]) | 100.2 |
| C-H | CC(C)c1occ(C(C)(C)C)c1[Si](C)(C)[CH]C(F)(F)F + hydrogen atom ([H]) | 100.6 |
| C-C | CC(C)c1oc[c]c1[Si](C)(C)CC(F)(F)F + tert-butyl radical (C[C](C)C) | 101.2 |
| C-H | [CH2]C(C)c1occ(C(C)(C)C)c1[Si](C)(C)CC(F)(F)F + hydrogen atom ([H]) | 102.3 |
| C-C | isopropyl radical (C[CH]C) + CC(C)(C)c1co[c]c1[Si](C)(C)CC(F)(F)F | 105.7 |
| C-Si | CC(C)c1[c]c(C(C)(C)C)co1 + C[Si](C)CC(F)(F)F | 108.0 |
| C-H | CC(C)c1o[c]c(C(C)(C)C)c1[Si](C)(C)CC(F)(F)F + hydrogen atom ([H]) | 118.5 |
| C-F | CC(C)c1occ(C(C)(C)C)c1[Si](C)(C)C[C](F)F + fluorine atom ([F]) | 126.6 |

CC(C)c1occc1N:

| bond | radicals formed | enthalpy of homolysis (kcal/mol) |
| --- | --- | --- |
| C-C | methyl radical ([CH3]) + C[CH]c1occc1N | 71.1 |
| C-H | C[C](C)c1occc1N + hydrogen atom ([H]) | 82.3 |
| N-H | CC(C)c1occc1[NH] + hydrogen atom ([H]) | 84.8 |
| C-H | [CH2]C(C)c1occc1N + hydrogen atom ([H]) | 101.6 |
| C-N | CC(C)c1[c]cco1 + amino radical ([NH2]) | 106.3 |
| C-C | isopropyl radical (C[CH]C) + Nc1[c]occ1 | 108.6 |
| C-H | CC(C)c1o[c]cc1N + hydrogen atom ([H]) | 119.1 |
| C-H | CC(C)c1oc[c]c1N + hydrogen atom ([H]) | 119.8 |

CC(C)c1scnc1S:

| bond | radicals formed | enthalpy of homolysis (kcal/mol) |
| --- | --- | --- |
| C-C | methyl radical ([CH3]) + C[CH]c1scnc1S | 73.3 |
| S-H | CC(C)c1scnc1[S] + hydrogen atom ([H]) | 79.1 |
| C-H | C[C](C)c1scnc1S + hydrogen atom ([H]) | 84.5 |
| C-S | CC(C)c1[c]ncs1 + sulfanyl radical ([SH]) | 90.0 |
| C-H | [CH2]C(C)c1scnc1S + hydrogen atom ([H]) | 101.7 |
| C-C | isopropyl radical (C[CH]C) + Sc1[c]scn1 | 109.0 |

CC(C)n1c(N)nnc1S(=O)(=O)Nc1nnc(C(N)O)o1:

| bond | radicals formed | enthalpy of homolysis (kcal/mol) |
| --- | --- | --- |
| N-S | CC(C)n1c(N)nnc1[S](=O)=O + [NH]c1nnc(C(N)O)o1 | 59.9 |
| C-N | isopropyl radical (C[CH]C) + NC1=NN=C(S(=O)(=O)Nc2nnc(C(N)O)o2)[N]1 | 74.4 |
| C-N | CC(C)n1c(N)nnc1S(=O)(=O)Nc1nnc([CH]O)o1 + amino radical ([NH2]) | 75.4 |
| C-O | CC(C)n1c(N)nnc1S(=O)(=O)Nc1nnc([CH]N)o1 + hydroxyl radical ([OH]) | 79.0 |
| C-H | CC(C)n1c(N)nnc1S(=O)(=O)Nc1nnc([C](N)O)o1 + hydrogen atom ([H]) | 80.5 |
| C-C | methyl radical ([CH3]) + C[CH]n1c(N)nnc1S(=O)(=O)Nc1nnc(C(N)O)o1 | 87.0 |
| C-S | CC(C)n1[c]nnc1N + NC(O)c1nnc(N[S](=O)=O)o1 | 88.0 |
| N-H | CC(C)n1c([NH])nnc1S(=O)(=O)Nc1nnc(C(N)O)o1 + hydrogen atom ([H]) | 89.8 |
| N-H | CC(C)n1c(N)nnc1S(=O)(=O)[N]c1nnc(C(N)O)o1 + hydrogen atom ([H]) | 94.8 |
| C-H | C[C](C)n1c(N)nnc1S(=O)(=O)Nc1nnc(C(N)O)o1 + hydrogen atom ([H]) | 95.4 |
| C-H | [CH2]C(C)n1c(N)nnc1S(=O)(=O)Nc1nnc(C(N)O)o1 + hydrogen atom ([H]) | 101.2 |
| N-H | CC(C)n1c(N)nnc1S(=O)(=O)Nc1nnc(C([NH])O)o1 + hydrogen atom ([H]) | 102.9 |
| C-C | CC(C)n1c(N)nnc1S(=O)(=O)Nc1nn[c]o1 + N[CH]O | 109.6 |
| O-H | CC(C)n1c(N)nnc1S(=O)(=O)Nc1nnc(C(N)[O])o1 + hydrogen atom ([H]) | 110.0 |
| C-N | CC(C)n1c(N)nnc1S([NH])(=O)=O + NC(O)c1nn[c]o1 | 110.2 |
| C-N | CC(C)n1[c]nnc1S(=O)(=O)Nc1nnc(C(N)O)o1 + amino radical ([NH2]) | 111.9 |

CC(C)n1ccc(S)c1:

| bond | radicals formed | enthalpy of homolysis (kcal/mol) |
| --- | --- | --- |
| S-H | CC(C)n1ccc([S])c1 + hydrogen atom ([H]) | 75.5 |
| C-N | isopropyl radical (C[CH]C) + SC1=C[N]C=C1 | 76.8 |
| C-C | methyl radical ([CH3]) + C[CH]n1ccc(S)c1 | 82.8 |
| C-H | C[C](C)n1ccc(S)c1 + hydrogen atom ([H]) | 92.0 |
| C-S | CC(C)n1c[c]cc1 + sulfanyl radical ([SH]) | 94.3 |
| C-H | [CH2]C(C)n1ccc(S)c1 + hydrogen atom ([H]) | 102.3 |
| C-H | CC(C)n1[c]cc(S)c1 + hydrogen atom ([H]) | 118.9 |
| C-H | CC(C)n1c[c]c(S)c1 + hydrogen atom ([H]) | 120.0 |
| C-H | CC(C)n1[c]c(S)cc1 + hydrogen atom ([H]) | 120.2 |